Conformers of CCOCS(=O)(=O)C1(P(C)C)CCCC1 (calculated, gas phase, atoms numbered as in the SMILES, hydrogens last, ±0.1 kcal/mol):

conformer	shape	ΔE (kcal/mol)
1	C1-C2-O3-C4 -176°; C2-O3-C4-S5 -84°; O3-C4-S5-O6 41°; C4-S5-C8-P9 -62°; S5-C8-P9-C10 -81°	0.00
2	C1-C2-O3-C4 180°; C2-O3-C4-S5 85°; O3-C4-S5-O6 -36°; C4-S5-C8-P9 57°; S5-C8-P9-C10 173°	0.92
3	C1-C2-O3-C4 -80°; C2-O3-C4-S5 -87°; O3-C4-S5-O6 173°; C4-S5-C8-P9 174°; S5-C8-P9-C10 -65°	1.64
4	C1-C2-O3-C4 175°; C2-O3-C4-S5 83°; O3-C4-S5-O6 180°; C4-S5-C8-P9 172°; S5-C8-P9-C10 176°	2.37
5	C1-C2-O3-C4 178°; C2-O3-C4-S5 84°; O3-C4-S5-O6 -52°; C4-S5-C8-P9 161°; S5-C8-P9-C10 164°	2.65